Electron affinities of radicals (computed, isolated molecules, 298.15 K, ±2 kJ/mol):

radical	anion	electron affinity (kJ/mol)
[C]#CCNc1cccc(C=C)c1	[C-]#CCNc1cccc(C=C)c1	318
C#CC[N]c1cccc(C=C)c1	C#CC[N-]c1cccc(C=C)c1	189